Isomers, calculated (isolated molecules, 298.15 K)

C9H7ClF3NO2 (±1.1 kJ/mol):

| isomer | relative enthalpy (kJ/mol) |
| --- | --- |
| O/N=C(/COC(F)(F)F)c1ccc(Cl)cc1 | 2.3 |
| O/N=C(\COC(F)(F)F)c1ccc(Cl)cc1 | 0.0 |

C10H21N2OP (±3 kJ/mol):

| isomer | relative enthalpy (kJ/mol) |
| --- | --- |
| CP(C)[C@H]1O[C@H]1NC[C@H]1CCCCN1 | 58.4 |
| CO[C@H]1NC[C@@H]2CNC[C@H](P(C)C)[C@H]21 | 0.0 |

C12H14F3NO2 (±1.2 kJ/mol):

| isomer | relative enthalpy (kJ/mol) |
| --- | --- |
| CO/C(CCc1ccccc1)=N\COC(F)(F)F | 20.8 |
| CO/C(CCc1ccccc1)=N/COC(F)(F)F | 0.0 |